# Computed electron affinities of radicals (gas phase, 298.15 K, from a machine-learned potential, ±0.5 kcal/mol)

radical: anion, electron affinity (kcal/mol)
CC(C)c1cccc(C(=O)[CH]c2ccccc2)c1: CC(C)c1cccc(C(=O)[CH-]c2ccccc2)c1, 52.3
[CH2]C(=O)C1CCC(=O)C(CN)C1: [CH2-]C(=O)C1CCC(=O)C(CN)C1, 51.6
CC(=O)[C]1CCC(=O)C(CN)C1: CC(=O)[C-]1CCC(=O)C(CN)C1, 43.9
CC(=O)C1C[CH]C(=O)C(CN)C1: CC(=O)C1C[CH-]C(=O)C(CN)C1, 45.7
CC(=O)C1CCC(=O)[C](CN)C1: CC(=O)C1CCC(=O)[C-](CN)C1, 45.8
CC(=O)C1CCC(=O)C(C[NH])C1: CC(=O)C1CCC(=O)C(C[NH-])C1, 29.8
O=C([CH]C(O)c1ccc(Cl)cc1)C[N+](=O)[O-]: O=C([CH-]C(O)c1ccc(Cl)cc1)C[N+](=O)[O-], 72.5
[O]C(CC(=O)C[N+](=O)[O-])c1ccc(Cl)cc1: O=C(CC([O-])c1ccc(Cl)cc1)C[N+](=O)[O-], 81.3
C[Si](C)(C)[N]c1nsc(O)n1: C[Si](C)(C)[N-]c1nsc(O)n1, 61.2
C[Si](C)(C)Nc1nsc([O])n1: C[Si](C)(C)Nc1nsc([O-])n1, 68.4
[C]#CC(C)(C)CCC: [C-]#CC(C)(C)CCC, 68.2
[CH2]S(=O)CCl: [CH2-]S(=O)CCl, 48.6
CS(=O)[CH]Cl: CS(=O)[CH-]Cl, 47.6